## Computed reaction thermochemistry (gas phase, 298.15 K, ±0.9 kcal/mol)

{"reaction": "CCc1c([N+](=O)[O-])cccc1S(=O)(=O)CCl + hydrogen chloride (Cl) -> CCc1c([N+](=O)[O-])cccc1S(C)(=O)=O + chlorine (ClCl)", "type": "reverse of the chlorination of a saturated carbon", "heat_of_reaction_kcal_per_mol": 22.7, "delta_g_kcal_per_mol": 21.9}
{"reaction": "CCc1c([N+](=O)[O-])cc([N+](=O)[O-])cc1S(C)(=O)=O + water (O) -> CCc1c([N+](=O)[O-])cccc1S(C)(=O)=O + nitric acid (O[N+](=O)[O-])", "type": "reverse of the nitration of the aromatic ring with nitric acid", "heat_of_reaction_kcal_per_mol": 26.1, "delta_g_kcal_per_mol": 24.6}
{"reaction": "CC(Cl)c1c([N+](=O)[O-])cccc1S(C)(=O)=O + hydrogen chloride (Cl) -> CCc1c([N+](=O)[O-])cccc1S(C)(=O)=O + chlorine (ClCl)", "type": "reverse of the chlorination of a saturated carbon", "heat_of_reaction_kcal_per_mol": 25.5, "delta_g_kcal_per_mol": 24.4}
{"reaction": "CCc1c([N+](=O)[O-])ccc(Cl)c1S(C)(=O)=O + hydrogen chloride (Cl) -> CCc1c([N+](=O)[O-])cccc1S(C)(=O)=O + chlorine (ClCl)", "type": "reverse of the chlorination of the aromatic ring", "heat_of_reaction_kcal_per_mol": 20.4, "delta_g_kcal_per_mol": 19.5}
{"reaction": "CCc1c(S(C)(=O)=O)ccc(Cl)c1[N+](=O)[O-] + hydrogen chloride (Cl) -> CCc1c([N+](=O)[O-])cccc1S(C)(=O)=O + chlorine (ClCl)", "type": "reverse of the chlorination of the aromatic ring", "heat_of_reaction_kcal_per_mol": 25.9, "delta_g_kcal_per_mol": 25.3}
{"reaction": "CCc1c(N)cccc1S(C)(=O)=O + 2 water (O) -> CCc1c([N+](=O)[O-])cccc1S(C)(=O)=O + 3 hydrogen ([H][H])", "type": "reverse of the reduction of the nitro group with hydrogen", "heat_of_reaction_kcal_per_mol": 114.9, "delta_g_kcal_per_mol": 111.2}
{"reaction": "CCc1c([N+](=O)[O-])ccc([N+](=O)[O-])c1S(C)(=O)=O + water (O) -> CCc1c([N+](=O)[O-])cccc1S(C)(=O)=O + nitric acid (O[N+](=O)[O-])", "type": "reverse of the nitration of the aromatic ring with nitric acid", "heat_of_reaction_kcal_per_mol": 18.6, "delta_g_kcal_per_mol": 16.7}
{"reaction": "ethane (CC) + Cc1c([N+](=O)[O-])cccc1S(C)(=O)=O -> CCc1c([N+](=O)[O-])cccc1S(C)(=O)=O + methane (C)", "type": "reverse of the exchange of groups with methane", "heat_of_reaction_kcal_per_mol": -2.1, "delta_g_kcal_per_mol": -1.3}